## Computed reaction thermochemistry (gas phase, 298.15 K, from a machine-learned potential, ±0.7 kcal/mol)

reaction,type,heat of reaction (kcal/mol),ΔG (kcal/mol),log10 K
CC(=O)NCNS(=O)(=O)COC(C)=O + ClCl = CC(=O)NCNS(=O)(=O)C(Cl)OC(C)=O + Cl,chlorination of a saturated carbon,-24.6,-24.5,17.9
CC(=O)NCNS(=O)(=O)COC(C)=O + O = CC(=O)O + CC(=O)OCS(=O)(=O)NCN,hydrolysis of the C(=O)-N bond,7.6,5.4,-3.9
CC(=O)NCNS(=O)(=O)COC(C)=O + O = CC(=O)NCNS(=O)(=O)CO + CC(=O)O,hydrolysis of the C(=O)-O bond,1.2,-1.0,0.8
CC(=O)NCNS(=O)(=O)COC(C)=O + C = CC + CC(=O)OCS(=O)(=O)NCNC=O,exchange of groups with methane,13.1,12.2,-9.0
CC(=O)NCNS(=O)(=O)COC(C)=O + ClCl = CC(=O)NC(Cl)NS(=O)(=O)COC(C)=O + Cl,chlorination of a saturated carbon,-24.3,-24.6,18.1
CC(C)(C)CNC(=O)OCCO + ClCl = CC(C)(CCl)CNC(=O)OCCO + Cl,chlorination of a saturated carbon,-28.2,-27.2,19.9
CC(C)(C)CNC(=O)OCCO + C = CC(C)C + CCNC(=O)OCCO,exchange of groups with methane,5.9,3.4,-2.5
CC(C)(C)CNC(=O)OCCO + O = CC(C)(C)CN + O=C(O)OCCO,hydrolysis of the C(=O)-N bond,10.9,8.7,-6.4
CC(C)(C)CNC(=O)OCCO = CC(C)(C)CNC(=O)OCC=O + [H][H],loss of hydrogen from the alcohol,20.3,11.5,-8.4
CC(C)(C)CNC(=O)OCCO = C=COC(=O)NCC(C)(C)C + O,loss of water,9.4,-2.6,1.9
CC(C)(C)CNC(=O)OCCO + O = CC(C)(C)CNC(=O)O + OCCO,hydrolysis of the C(=O)-O bond,4.2,1.9,-1.4
CC(C)(C)CNC(=O)OCCO + ClCl = CC(C)(C)CNC(=O)OC(Cl)CO + Cl,chlorination of a saturated carbon,-30.0,-29.7,21.7
CC(C)(C)CNC(=O)OCCO + C = CCO + COC(=O)NCC(C)(C)C,exchange of groups with methane,6.8,3.6,-2.6
CCC(C)Cc1ccccc1 + ClCl = CCC(C)C(Cl)c1ccccc1 + Cl,chlorination of a saturated carbon,-29.7,-29.0,21.2
CCC(C)Cc1ccccc1 + ClCl = CCC(C)Cc1ccc(Cl)cc1 + Cl,chlorination of the aromatic ring,-29.6,-29.0,21.2
CCC(C)Cc1ccccc1 + O[N+](=O)[O-] = CCC(C)Cc1cccc([N+](=O)[O-])c1 + O,nitration of the aromatic ring with nitric acid,-31.1,-29.5,21.6
CCC(C)Cc1ccccc1 + O[N+](=O)[O-] = CCC(C)Cc1ccccc1[N+](=O)[O-] + O,nitration of the aromatic ring with nitric acid,-28.7,-26.8,19.6
CCC(C)Cc1ccccc1 + C = CC + CCCCc1ccccc1,exchange of groups with methane,4.0,2.8,-2.0
CCC(C)Cc1ccccc1 + ClCl = CCC(C)(Cl)Cc1ccccc1 + Cl,chlorination of a saturated carbon,-33.4,-31.7,23.2
CCC(C)Cc1ccccc1 + ClCl = CCC(C)Cc1ccccc1Cl + Cl,chlorination of the aromatic ring,-30.2,-29.3,21.5
CCC(C)Cc1ccccc1 + C = CCC + CCCc1ccccc1,exchange of groups with methane,4.1,2.0,-1.5
NC(=O)CC(Br)C1CCC1 + N = NC(=O)CC(N)C1CCC1 + Br,exchange of bromine for amino,3.6,4.9,-3.6
NC(=O)CC(Br)C1CCC1 = NC(=O)CC=C1CCC1 + Br,loss of hydrogen bromide,18.6,7.1,-5.2
NC(=O)CC(Br)C1CCC1 + [H][H] = CCCCC(Br)CC(N)=O,opening of the four-membered ring with hydrogen,-32.9,-25.9,19.0
NC(=O)CC(Br)C1CCC1 + ClCl = NC(=O)CC(Br)C1CC(Cl)C1 + Cl,chlorination of a saturated carbon,-31.5,-30.5,22.4
NC(=O)CC(Br)C1CCC1 + O = N + O=C(O)CC(Br)C1CCC1,hydrolysis of the C(=O)-N bond,1.5,1.6,-1.2
NC(=O)CC(Br)C1CCC1 + [H][H] = CCC(C)C(Br)CC(N)=O,opening of the four-membered ring with hydrogen,-34.0,-26.2,19.2
NC(=O)CC(Br)C1CCC1 + C = CC1CCC1 + NC(=O)CCBr,exchange of groups with methane,7.1,4.8,-3.5
NC(=O)CC(Br)C1CCC1 + Cl = NC(=O)CC(Cl)C1CCC1 + Br,exchange of bromine for chlorine,2.2,2.1,-1.5
CC(C)(C)c1cccc(CC=O)c1 + C#N = CC(C)(C)c1cccc(CC(O)C#N)c1,addition of hydrogen cyanide to the carbonyl group,-15.5,-3.6,2.6
CC(C)(C)c1cccc(CC=O)c1 + ClCl = CC(C)(C)c1ccc(Cl)c(CC=O)c1 + Cl,chlorination of the aromatic ring,-29.8,-29.0,21.3
CC(C)(C)c1cccc(CC=O)c1 + O = CC(C)(C)c1cccc(CC(O)O)c1,hydration of the carbonyl group,-8.6,3.5,-2.6
CC(C)(C)c1cccc(CC=O)c1 + C = CC(C)C + Cc1cccc(CC=O)c1,exchange of groups with methane,3.1,0.0,-0.0
CC(C)(C)c1cccc(CC=O)c1 + [H][H] = CC(C)(C)c1cccc(CCO)c1,hydrogenation of the C=O bond,-18.4,-9.2,6.7
CC(C)(C)c1cccc(CC=O)c1 + ClCl = CC(C)(C)c1cccc(C(Cl)C=O)c1 + Cl,chlorination of a saturated carbon,-27.4,-26.6,19.5
CC(C)(C)c1cccc(CC=O)c1 + OO = CC(C)(C)c1cccc(CC(=O)O)c1 + O,oxidation of the C(=O)-H group with hydrogen peroxide,-87.9,-86.2,63.2
CC(C)(C)c1cccc(CC=O)c1 + CO = COC(O)Cc1cccc(C(C)(C)C)c1,addition of methanol to the carbonyl group,-13.3,0.3,-0.2
CC(C)c1cc(C#N)no1 + C = C#N + Cc1cc(C(C)C)on1,exchange of groups with methane,2.1,1.4,-1.0
CC(C)c1cc(C#N)no1 + O[N+](=O)[O-] = CC(C)c1onc(C#N)c1[N+](=O)[O-] + O,nitration of the aromatic ring with nitric acid,-21.0,-19.5,14.3
CC(C)c1cc(C#N)no1 + ClCl = CC(C)c1onc(C#N)c1Cl + Cl,chlorination of the aromatic ring,-23.9,-23.4,17.2
CC(C)c1cc(C#N)no1 + O = CC(C)c1cc(C(N)=O)no1,addition of water to the C≡N bond,-23.6,-12.6,9.2
CC(C)c1cc(C#N)no1 + ClCl = CC(CCl)c1cc(C#N)no1 + Cl,chlorination of a saturated carbon,-27.4,-26.8,19.6
CC(C)c1cc(C#N)no1 + ClCl = CC(C)(Cl)c1cc(C#N)no1 + Cl,chlorination of a saturated carbon,-29.5,-28.5,20.9